Computed isomers (isolated molecules, 298.15 K, from a machine-learned potential, ±0.9 kJ/mol):

**C9H8BrF**

isomer: enthalpy above the lowest of these (kJ/mol)
Fc1ccc([C@H]2C[C@H]2Br)cc1: 2.1
Fc1ccc([C@H]2C[C@@H]2Br)cc1: 0.0

**C5H10O2**

CC(C)(C)/C=[O+]/[O-]: 3.4
CC(C)(C)/C=[O+]\[O-]: 0.0

**C11H18O4**

CC(=O)O[C@H]1CC[C@@H](CO)[C@@H](C(C)=O)C1: 10.0
CC(=O)O[C@H]1CC[C@H](CO)[C@H](C(C)=O)C1: 5.9
CC(=O)O[C@H]1CC[C@@H](CO)[C@H](C(C)=O)C1: 4.0
CC(=O)O[C@H]1CC[C@H](CO)[C@@H](C(C)=O)C1: 0.0

**C8H11ClS**

CS/C=C/C=C\C=C/CCl: 12.5
CS/C=C/C=C\C=C\CCl: 6.2
CS/C=C/C=C/C=C\CCl: 5.8
CS/C=C/C=C/C=C/CCl: 0.0

**C9H11NO2**

OC[C@H]1C[N@@]1Oc1ccccc1: 2.8
OC[C@H]1C[N@]1Oc1ccccc1: 0.0

**C15H26N4OSSi**

C[Si](C)(C)c1ncnnc1OCN[C@H]1CCC[C@H]2SCC[C@H]21: 11.1
C[Si](C)(C)c1ncnnc1OCN[C@H]1CCC[C@@H]2SCC[C@@H]12: 4.3
C[Si](C)(C)c1ncnnc1OCN[C@H]1CCC[C@@H]2SCC[C@H]12: 1.5
C[Si](C)(C)c1ncnnc1OCN[C@H]1CCC[C@H]2SCC[C@@H]21: 0.0